**Computed geometry and vibrations of C=C[C@@H]1C[C@@H](C=C)C(=O)O1, C8H10O2 (gas phase, Å, at the energy minimum)**

Vibrational wavenumbers, cm⁻¹: 68, 87, 111, 138, 189, 275, 298, 365, 442, 535, 549, 589, 614, 647, 715, 800, 833, 868, 939, 959, 979, 1003, 1012, 1019, 1026, 1037, 1050, 1112, 1155, 1185, 1224, 1273, 1292, 1311, 1325, 1334, 1382, 1394, 1453, 1459, 1502, 1695, 1696, 1849, 3020, 3067, 3088, 3130, 3152, 3152, 3164, 3176, 3243, 3253
Zero-point energy: 432.0 kJ/mol
Entropy at 298.15 K (vibrations below 60 cm^-1 counted as 60): 401.1 J/(mol K)
Rotational constants (GHz): 2.282, 1.026, 0.828

20
C=C[C@@H]1C[C@@H](C=C)C(=O)O1
C -1.3186 1.1775 2.4466
C -0.0675 0.8096 2.1837
C 0.3207 -0.4252 1.4282
C 1.0079 -0.1117 0.0937
C -0.1822 0.0135 -0.8438
C 0.0293 -0.2730 -2.2960
C 1.2186 -0.3435 -2.8892
C -1.1969 -0.9332 -0.2156
O -2.1760 -1.4007 -0.7157
O -0.8396 -1.1918 1.0678
H -2.1580 0.5703 2.1394
H -1.5232 2.0896 2.9867
H 0.7643 1.4221 2.5141
H 0.9338 -1.0696 2.0564
H 1.6315 -0.9535 -0.2069
H 1.6235 0.7829 0.1486
H -0.6297 1.0086 -0.7399
H -0.8771 -0.4255 -2.8686
H 1.2983 -0.5493 -3.9461
H 2.1409 -0.1971 -2.3435